Computed conformers of N#Cc1ccc(/C=C\C(=O)CC2CC2)cc1 (isolated molecules, atoms numbered as in the SMILES, hydrogens last, ±0.1 kcal/mol):

conformer	shape	energy above the lowest (kcal/mol)
1	C5-C6-C7-C8 -146°; C7-C8-C9-O10 -123°; C8-C9-C11-C12 -170°; C9-C11-C12-C13 163°	0.00
2	C5-C6-C7-C8 -170°; C7-C8-C9-O10 -11°; C8-C9-C11-C12 177°; C9-C11-C12-C13 -157°	0.59
3	C5-C6-C7-C8 -146°; C7-C8-C9-O10 32°; C8-C9-C11-C12 67°; C9-C11-C12-C13 77°	0.79
4	C5-C6-C7-C8 -149°; C7-C8-C9-O10 6°; C8-C9-C11-C12 175°; C9-C11-C12-C13 -86°	0.80